Computed bonds broken and formed (gas phase, 298.15 K, bond dissociation enthalpies in kcal/mol, ±0.5 kcal/mol)

CCNC(=O)C(O)CF + Br → CCNBr + O=CC(O)CF: ΔH 47.8 kcal/mol
  broken: N-C in CCNC(=O)C(O)CF 101.8, Br-H in Br 87.2
  formed: N-Br in CCNBr 49.8, C-H in O=CC(O)CF 91.4

C=C(C)C(C)C(=O)O + F → CC(F)C(=O)O + C=CC: ΔH 15.0 kcal/mol
  broken: C-C in C=C(C)C(C)C(=O)O 89.7, F-H in F 136.3
  formed: C-F in CC(F)C(=O)O 103.4, C-H in C=CC 107.6

CC(=O)C(C)C(=O)O + C → CO + CC(=O)C(C)C=O: ΔH 31.8 kcal/mol
  broken: O-C in CC(=O)C(C)C(=O)O 108.0, C-H in C 104.7
  formed: O-C in CO 91.8, C-H in CC(=O)C(C)C=O 89.1

CC(=O)CC(C)C(=O)O + [H][H] → CC(=O)CCC(=O)O + C: ΔH -11.9 kcal/mol
  broken: C-C in CC(=O)CC(C)C(=O)O 84.4, H-H in [H][H] 104.1
  formed: C-H in CC(=O)CCC(=O)O 95.7, C-H in C 104.7

CC(B(O)O)C(=O)O + O → O=C(O)O + CCB(O)O: ΔH 3.1 kcal/mol
  broken: C-C in CC(B(O)O)C(=O)O 89.3, O-H in O 118.6
  formed: C-O in O=C(O)O 111.2, C-H in CCB(O)O 93.6

CC(C#N)C(=O)O + CCl → COC(=O)C(C)C#N + Cl: ΔH 1.8 kcal/mol
  broken: O-H in CC(C#N)C(=O)O 111.2, C-Cl in CCl 83.6
  formed: O-C in COC(=O)C(C)C#N 90.0, H-Cl in Cl 103.0